**Calculated bonds broken and formed (isolated molecules, 298.15 K, bond dissociation enthalpies in kcal/mol, machine-learned potential, ±0.6 kcal/mol)**

Cn1nnnc1C(=O)N(C(=O)O)c1cc(C#N)ccn1 + ClCl → Cl + N#Cc1ccnc(N(C(=O)O)C(=O)c2nnnn2CCl)c1
Broken: H-C in Cn1nnnc1C(=O)N(C(=O)O)c1cc(C#N)ccn1 97.2, Cl-Cl in ClCl 57.8
Formed: H-Cl in Cl 103.0, C-Cl in N#Cc1ccnc(N(C(=O)O)C(=O)c2nnnn2CCl)c1 76.3
ΔH = 155.0 - 179.3 = -24.3 kcal/mol

Cn1nnnc1P(C)C + Cl → Cn1nnnc1Cl + CPC
Broken: C-P in Cn1nnnc1P(C)C 96.7, Cl-H in Cl 103.0
Formed: C-Cl in Cn1nnnc1Cl 100.8, P-H in CPC 80.1
ΔH = 199.7 - 180.9 = 18.8 kcal/mol